**Geometry and vibrations of C#CC/C=N/OC(=O)CC(F)(F)F, C7H6F3NO2 (calculated, isolated molecules, Å, at the energy minimum)**

Vibrational wavenumbers, cm⁻¹: 6, 24, 47, 58, 83, 117, 161, 187, 265, 310, 329, 342, 362, 390, 487, 538, 541, 568, 587, 654, 669, 681, 777, 869, 884, 901, 959, 969, 984, 997, 1097, 1126, 1189, 1230, 1251, 1302, 1311, 1328, 1369, 1385, 1469, 1470, 1696, 1850, 2183, 3050, 3103, 3113, 3143, 3173, 3464
Zero-point energy: 329 kJ/mol
Entropy at 298.15 K (vibrations below 60 cm^-1 counted as 60): 486.0 J/(mol K)
Rotational constants (GHz): 1.943, 0.295, 0.278

19
C7H6F3NO2
C 0.143 -2.031 2.818
C -0.068 0.291 1.859
O 0.169 -0.034 0.559
C -0.343 0.369 -1.525
H 0.721 -0.226 3.752
H 1.541 2.155 -5.167
F -1.151 -2.006 3.147
C 0.812 1.849 -4.458
C -1.004 1.089 -2.659
F 0.781 -2.751 3.746
H -1.728 0.420 -3.129
C 0.728 -0.640 2.748
F 0.250 -2.688 1.661
H 1.750 -0.732 2.389
C -0.022 1.514 -3.656
H -1.548 1.946 -2.265
N -0.549 0.794 -0.345
H 0.292 -0.489 -1.725
O -0.775 1.168 2.248